Vibrations (computed, gas phase, harmonic)

N#Cc1ccc(/C=C/C=C/C=C/Br)cc1, C13H10BrN

Harmonic vibrations (cm^-1): 20, 33, 39, 76, 99, 140, 147, 163, 190, 234, 259, 310, 359, 361, 406, 427, 478, 504, 546, 555, 577, 657, 731, 739, 773, 776, 828, 846, 862, 867, 898, 936, 969, 979, 988, 1020, 1036, 1130, 1156, 1163, 1196, 1202, 1226, 1243, 1262, 1304, 1315, 1325, 1331, 1342, 1371, 1443, 1545, 1598, 1615, 1650, 1665, 1673, 2278, 3146, 3147, 3152, 3161, 3174, 3186, 3197, 3210, 3213, 3213
Zero-point energy: 118.2 kcal/mol
Entropy at 298.15 K (vibrations below 60 cm^-1 counted as 60): 513.7 J/(mol K)
Rotational constants (GHz): 3.823, 0.078, 0.076

N#Cc1ccc(/C=C/C=C/C=C\Br)cc1, C13H10BrN

Harmonic vibrations (cm^-1): 18, 32, 45, 74, 92, 119, 149, 193, 209, 232, 288, 316, 366, 406, 445, 469, 486, 526, 554, 556, 600, 657, 697, 715, 735, 750, 827, 846, 863, 868, 901, 933, 962, 978, 988, 1020, 1037, 1103, 1130, 1172, 1196, 1205, 1226, 1241, 1258, 1308, 1324, 1328, 1332, 1349, 1380, 1443, 1545, 1597, 1614, 1650, 1666, 1673, 2278, 3144, 3146, 3154, 3163, 3173, 3185, 3197, 3211, 3213, 3235
Zero-point energy: 118.4 kcal/mol
Entropy at 298.15 K (vibrations below 60 cm^-1 counted as 60): 512.7 J/(mol K)
Rotational constants (GHz): 1.669, 0.096, 0.091

N#Cc1ccc(/C=C/C=C\C=C/Br)cc1, C13H10BrN

Harmonic vibrations (cm^-1): 16, 29, 38, 64, 107, 125, 143, 145, 192, 267, 290, 341, 369, 405, 449, 486, 507, 526, 555, 558, 651, 663, 696, 712, 738, 759, 808, 844, 847, 866, 888, 933, 967, 980, 988, 1013, 1023, 1037, 1130, 1150, 1196, 1217, 1226, 1237, 1272, 1293, 1320, 1331, 1350, 1354, 1437, 1456, 1544, 1591, 1607, 1650, 1659, 1670, 2278, 3146, 3158, 3169, 3182, 3185, 3192, 3197, 3210, 3212, 3234
Zero-point energy: 118.5 kcal/mol
Entropy at 298.15 K (vibrations below 60 cm^-1 counted as 60): 512.0 J/(mol K)
Rotational constants (GHz): 2.270, 0.095, 0.091